# Electron affinities of radicals, computed (isolated molecules, 298.15 K, ±0.5 kcal/mol)

{"radical": "FC(F)N1C=C[N]C=C1", "anion": "FC(F)N1C=C[N-]C=C1", "electron_affinity_kcal_per_mol": 25.7}
{"radical": "FC(F)(F)N1C=C[N]C=C1", "anion": "FC(F)(F)N1C=C[N-]C=C1", "electron_affinity_kcal_per_mol": 29.8}
{"radical": "FC(F)(F)c1ccc(N2C=C[N]C=C2)cc1", "anion": "FC(F)(F)c1ccc(N2C=C[N-]C=C2)cc1", "electron_affinity_kcal_per_mol": 32.6}